Effects of one substituent, computed (isolated molecules, 298.15 K, from a machine-learned potential, ±0.02 eV)

Bond dissociation enthalpy:

substituent	molecule	product	bond dissociation enthalpy (eV)
phenyl	CC(=O)CCc1ccccc1	CC(=O)C[CH]c1ccccc1 + [H]	3.832
methoxy	COCCC(C)=O	CO[CH]CC(C)=O + [H]	4.111
silyl	CC(=O)CC[SiH3]	CC(=O)C[CH][SiH3] + [H]	4.244
carbamoyl	CC(=O)CCC(N)=O	CC(=O)C[CH]C(N)=O + [H]	4.153
fluoro	CC(=O)CCF	CC(=O)C[CH]F + [H]	4.330
nitro	CC(=O)CC[N+](=O)[O-]	CC(=O)C[CH][N+](=O)[O-] + [H]	4.267
phosphono	CC(=O)CCP(=O)(O)O	CC(=O)C[CH]P(=O)(O)O + [H]	4.325
formyl	CC(=O)CCC=O	CC(=O)C[CH]C=O + [H]	4.002
mercapto	CC(=O)CCS	CC(=O)C[CH]S + [H]	4.139
H	CCC(C)=O	[CH2]CC(C)=O + [H]	4.409
aminomethyl	CC(=O)CCCN	CC(=O)C[CH]CN + [H]	4.357
2-hydroxyethyl	CC(=O)CCCCO	CC(=O)C[CH]CCO + [H]	4.266

Deprotonation enthalpy:

substituent	molecule	product	deprotonation enthalpy (eV)
mercapto	COC(=O)C(N)C(=O)NCS	COC(=O)C([NH-])C(=O)NCS	15.992
trifluoromethyl	COC(=O)C(N)C(=O)NCC(F)(F)F	COC(=O)C([NH-])C(=O)NCC(F)(F)F	15.860
H	CNC(=O)C(N)C(=O)OC	CNC(=O)C([NH-])C(=O)OC	16.199
acetoxy	COC(=O)C(N)C(=O)NCOC(C)=O	COC(=O)C([NH-])C(=O)NCOC(C)=O	16.024
4-fluorophenyl	COC(=O)C(N)C(=O)NCc1ccc(F)cc1	COC(=O)C([NH-])C(=O)NCc1ccc(F)cc1	15.975
methoxycarbonyl	COC(=O)CNC(=O)C(N)C(=O)OC	COC(=O)CNC(=O)C([NH-])C(=O)OC	16.139
ethyl	CCCNC(=O)C(N)C(=O)OC	CCCNC(=O)C([NH-])C(=O)OC	16.071
dimethylamino	COC(=O)C(N)C(=O)NCN(C)C	COC(=O)C([NH-])C(=O)NCN(C)C	16.061
formyl	COC(=O)C(N)C(=O)NCC=O	COC(=O)C([NH-])C(=O)NCC=O	15.961
aminomethyl	COC(=O)C(N)C(=O)NCCN	COC(=O)C([NH-])C(=O)NCCN	16.025
cyclopropyl	COC(=O)C(N)C(=O)NCC1CC1	COC(=O)C([NH-])C(=O)NCC1CC1	16.146
acetamido	COC(=O)C(N)C(=O)NCNC(C)=O	COC(=O)C([NH-])C(=O)NCNC(C)=O	16.030